## Reaction thermochemistry, calculated (isolated molecules, 298.15 K, machine-learned potential, ±0.7 kcal/mol)

reaction: type; reaction enthalpy (kcal/mol); ΔG (kcal/mol)
Cc1cc[nH]c(=O)c1 + FCF ⇌ O=c1cc(C(F)F)cc[nH]1 + C: reverse of the exchange of groups with methane; -3.9; -2.0
O=c1cc(C(F)(F)Cl)cc[nH]1 + Cl ⇌ O=c1cc(C(F)F)cc[nH]1 + ClCl: reverse of the chlorination of a saturated carbon; 28.8; 27.8
O=c1[nH]ccc(C(F)F)c1Cl + Cl ⇌ O=c1cc(C(F)F)cc[nH]1 + ClCl: reverse of the chlorination of the aromatic ring; 25.7; 25.1
O=c1cc(C(F)F)cc(Cl)[nH]1 + Cl ⇌ O=c1cc(C(F)F)cc[nH]1 + ClCl: reverse of the chlorination of the aromatic ring; 27.3; 26.8
O=c1[nH]ccc(C2CO2)c1Cl + Cl ⇌ O=c1cc(C2CO2)cc[nH]1 + ClCl: reverse of the chlorination of the aromatic ring; 27.0; 26.5
O=c1cc(C2CO2)c(Cl)c[nH]1 + Cl ⇌ O=c1cc(C2CO2)cc[nH]1 + ClCl: reverse of the chlorination of the aromatic ring; 25.4; 25.0
O=c1cc(C2CO2)c([N+](=O)[O-])c[nH]1 + O ⇌ O=c1cc(C2CO2)cc[nH]1 + O[N+](=O)[O-]: reverse of the nitration of the aromatic ring with nitric acid; 26.4; 24.8
O=c1[nH]ccc(C2CO2)c1[N+](=O)[O-] + O ⇌ O=c1cc(C2CO2)cc[nH]1 + O[N+](=O)[O-]: reverse of the nitration of the aromatic ring with nitric acid; 22.1; 20.9
CO + Cc1cc[nH]c(=O)c1 ⇌ O=c1cc(CO)cc[nH]1 + C: reverse of the exchange of groups with methane; -4.0; -2.0
O=c1cc(CO)cc([N+](=O)[O-])[nH]1 + O ⇌ O=c1cc(CO)cc[nH]1 + O[N+](=O)[O-]: reverse of the nitration of the aromatic ring with nitric acid; 27.1; 25.7
O=c1cc(CO)cc(Cl)[nH]1 + Cl ⇌ O=c1cc(CO)cc[nH]1 + ClCl: reverse of the chlorination of the aromatic ring; 27.8; 27.4
O=Cc1cc[nH]c(=O)c1 + [H][H] ⇌ O=c1cc(CO)cc[nH]1: reverse of the loss of hydrogen from the alcohol; -15.9; -7.5
O=c1cc(Cc2ccccc2)cc([N+](=O)[O-])[nH]1 + O ⇌ O=c1cc(Cc2ccccc2)cc[nH]1 + O[N+](=O)[O-]: reverse of the nitration of the aromatic ring with nitric acid; 27.7; 26.0
O=c1cc(Cc2ccccc2[N+](=O)[O-])cc[nH]1 + O ⇌ O=c1cc(Cc2ccccc2)cc[nH]1 + O[N+](=O)[O-]: reverse of the nitration of the aromatic ring with nitric acid; 27.8; 26.0
O=c1cc(C(Cl)c2ccccc2)cc[nH]1 + Cl ⇌ O=c1cc(Cc2ccccc2)cc[nH]1 + ClCl: reverse of the chlorination of a saturated carbon; 27.2; 26.4
O=c1cc(Cc2ccccc2)cc(Cl)[nH]1 + Cl ⇌ O=c1cc(Cc2ccccc2)cc[nH]1 + ClCl: reverse of the chlorination of the aromatic ring; 28.0; 27.3
O=c1cc(Cl)cc([N+](=O)[O-])[nH]1 + O ⇌ O=c1cc(Cl)cc[nH]1 + O[N+](=O)[O-]: reverse of the nitration of the aromatic ring with nitric acid; 25.7; 24.3
O=c1cc(Cl)c([N+](=O)[O-])c[nH]1 + O ⇌ O=c1cc(Cl)cc[nH]1 + O[N+](=O)[O-]: reverse of the nitration of the aromatic ring with nitric acid; 21.3; 20.0
O=c1cc(Cl)cc(Cl)[nH]1 + Cl ⇌ O=c1cc(Cl)cc[nH]1 + ClCl: reverse of the chlorination of the aromatic ring; 27.1; 26.7
O=c1cc(Cl)c(Cl)c[nH]1 + Cl ⇌ O=c1cc(Cl)cc[nH]1 + ClCl: reverse of the chlorination of the aromatic ring; 24.0; 23.5
O=c1cc(OC(F)(F)F)cc([N+](=O)[O-])[nH]1 + O ⇌ O=c1cc(OC(F)(F)F)cc[nH]1 + O[N+](=O)[O-]: reverse of the nitration of the aromatic ring with nitric acid; 25.4; 23.9
O=c1[nH]ccc(OC(F)(F)F)c1[N+](=O)[O-] + O ⇌ O=c1cc(OC(F)(F)F)cc[nH]1 + O[N+](=O)[O-]: reverse of the nitration of the aromatic ring with nitric acid; 17.9; 16.7
O=c1[nH]ccc(OC(F)(F)F)c1Cl + Cl ⇌ O=c1cc(OC(F)(F)F)cc[nH]1 + ClCl: reverse of the chlorination of the aromatic ring; 23.7; 23.2
O=c1cc(OC(F)(F)F)cc(Cl)[nH]1 + Cl ⇌ O=c1cc(OC(F)(F)F)cc[nH]1 + ClCl: reverse of the chlorination of the aromatic ring; 27.0; 26.4